Enthalpies of isomers, computed (gas phase, 298.15 K, ±1.3 kJ/mol)

C13H13F3O

isomer	relative enthalpy (kJ/mol)
C=C(CO/C=C/C(F)(F)F)c1ccc(C)cc1	0
C=C(CO/C=C\C(F)(F)F)c1ccc(C)cc1	11

C5H10N2O

isomer	relative enthalpy (kJ/mol)
CC(=O)NC/C=C\N	0
NC/C=C\CC(N)=O	13
COC/N=C/C=C\N	129
CO/C=C/C=N/CN	154